## Computed enthalpies of homolysis of C=C(C)C1C=C1C1CC1 (gas phase, 298.15 K, from a machine-learned potential, ±0.5 kcal/mol)

bond  radicals formed              enthalpy of homolysis (kcal/mol)
C-H   [CH2]C(=C)C1C=C1C1CC1 + [H]  90.6
C-H   C=C(C)[C]1C=C1C1CC1 + [H]    90.6
C-H   C=C(C)C1C=C1[C]1CC1 + [H]    98.8
C-C   C=[C]C1C=C1C1CC1 + [CH3]     100.0
C-C   C=[C]C + [CH]1C=C1C1CC1      100.7
C-H   C=C(C)C1[C]=C1C1CC1 + [H]    105.7
C-C   C=C(C)C1[C]=C1 + [CH]1CC1    109.6
C-H   C=C(C)C1C=C1C1[CH]C1 + [H]   110.0
C-H   [CH]=C(C)C1C=C1C1CC1 + [H]   112.3